**Conformers (computed, isolated molecules, atoms numbered as in the SMILES, hydrogens last, machine-learned potential, ±0.4 kJ/mol)**

OCC[C@]12CCCO[C@]1(S)CNCS2

conformer,shape,ΔE (kJ/mol)
1,H15-O1-C2-C3 51°; O1-C2-C3-C4 -77°; C2-C3-C4-C5 -55°; O8-C9-S10-H26 -152°; C3 on C4 axial; S14 on C4 equatorial; S10 on C9 axial; C11 on C9 equatorial; C3 on C4 axial; C5 on C4 equatorial; O8 on C9 equatorial; S10 on C9 axial,0.0
2,H15-O1-C2-C3 -180°; O1-C2-C3-C4 84°; C2-C3-C4-C5 -54°; O8-C9-S10-H26 -152°; C3 on C4 axial; S14 on C4 equatorial; S10 on C9 axial; C11 on C9 equatorial; C3 on C4 axial; C5 on C4 equatorial; O8 on C9 equatorial; S10 on C9 axial,5.9
3,H15-O1-C2-C3 71°; O1-C2-C3-C4 -84°; C2-C3-C4-C5 -78°; O8-C9-S10-H26 135°,10.7
4,H15-O1-C2-C3 45°; O1-C2-C3-C4 -74°; C2-C3-C4-C5 -51°; O8-C9-S10-H26 29°; C3 on C4 axial; S14 on C4 equatorial; S10 on C9 axial; C11 on C9 equatorial; C3 on C4 axial; C5 on C4 equatorial; O8 on C9 equatorial; S10 on C9 axial,13.8
5,H15-O1-C2-C3 174°; O1-C2-C3-C4 164°; C2-C3-C4-C5 -74°; O8-C9-S10-H26 159°,15.9

OCC[C@]12CCCO[C@@]1(S)CNCS2

conformer,shape,ΔE (kJ/mol)
1,H15-O1-C2-C3 175°; O1-C2-C3-C4 172°; C2-C3-C4-C5 -176°; O8-C9-S10-H26 50°; C3 on C4 equatorial; S14 on C4 axial; S10 on C9 axial; C11 on C9 equatorial; C3 on C4 axial; C5 on C4 equatorial; O8 on C9 axial; S10 on C9 equatorial,0.0
2,H15-O1-C2-C3 -177°; O1-C2-C3-C4 178°; C2-C3-C4-C5 29°; O8-C9-S10-H26 55°; C3 on C4 equatorial; S14 on C4 axial; S10 on C9 axial; C11 on C9 equatorial; C3 on C4 axial; C5 on C4 equatorial; O8 on C9 axial; S10 on C9 equatorial,5.4
3,H15-O1-C2-C3 62°; O1-C2-C3-C4 178°; C2-C3-C4-C5 30°; O8-C9-S10-H26 56°; C3 on C4 equatorial; S14 on C4 axial; S10 on C9 axial; C11 on C9 equatorial; C3 on C4 axial; C5 on C4 equatorial; O8 on C9 axial; S10 on C9 equatorial,6.3
4,H15-O1-C2-C3 176°; O1-C2-C3-C4 172°; C2-C3-C4-C5 -177°; O8-C9-S10-H26 -86°; C3 on C4 equatorial; S14 on C4 axial; S10 on C9 axial; C11 on C9 equatorial; C3 on C4 axial; C5 on C4 equatorial; O8 on C9 axial; S10 on C9 equatorial,7.6
5,H15-O1-C2-C3 178°; O1-C2-C3-C4 174°; C2-C3-C4-C5 26°; O8-C9-S10-H26 165°; C3 on C4 equatorial; S14 on C4 axial; S10 on C9 axial; C11 on C9 equatorial; C3 on C4 axial; C5 on C4 equatorial; O8 on C9 axial; S10 on C9 equatorial,11.7

OCC[C@]12CCNCO[C@H]1C[C@@H]1CCC[C@@H]1[C@H]2SC1CCCCC1

conformer,shape,ΔE (kJ/mol)
1,H25-O1-C2-C3 77°; O1-C2-C3-C4 -63°; C2-C3-C4-C5 66°; C16-C17-S18-C19 -128°; C17-S18-C19-C20 -164°; C3 on C4 equatorial; C5 on C4 axial; O9 on C10 equatorial; C13 on C12 axial; C15 on C16 equatorial; S18 on C17 equatorial; S18 on C19 equatorial; hydrogen bond O1-H···N7 1.88 Å,0.0
2,H25-O1-C2-C3 169°; O1-C2-C3-C4 171°; C2-C3-C4-C5 173°; C16-C17-S18-C19 -115°; C17-S18-C19-C20 -99°; C3 on C4 equatorial; C5 on C4 axial; O9 on C10 equatorial; C13 on C12 axial; C15 on C16 equatorial; S18 on C17 equatorial; S18 on C19 equatorial,12.1
3,H25-O1-C2-C3 28°; O1-C2-C3-C4 -87°; C2-C3-C4-C5 169°; C16-C17-S18-C19 -131°; C17-S18-C19-C20 68°; hydrogen bond O1-H···O9 1.91 Å,12.3
4,H25-O1-C2-C3 -54°; O1-C2-C3-C4 85°; C2-C3-C4-C5 56°; C16-C17-S18-C19 43°; C17-S18-C19-C20 -101°; C3 on C4 equatorial; C5 on C4 axial; O9 on C10 equatorial; C13 on C12 axial; C15 on C16 equatorial; S18 on C17 equatorial; S18 on C19 equatorial; hydrogen bond O1-H···O9 1.82 Å,19.7
5,H25-O1-C2-C3 75°; O1-C2-C3-C4 -84°; C2-C3-C4-C5 -54°; C16-C17-S18-C19 -79°; C17-S18-C19-C20 179°,25.4

OCC[C@]12CCNCO[C@@H]1C[C@H]1CCC[C@H]1[C@H]2SC1CCCCC1

conformer,shape,ΔE (kJ/mol)
1,H25-O1-C2-C3 -173°; O1-C2-C3-C4 -67°; C2-C3-C4-C5 -46°; C16-C17-S18-C19 -136°; C17-S18-C19-C20 75°,0.0
2,H25-O1-C2-C3 -178°; O1-C2-C3-C4 -171°; C2-C3-C4-C5 69°; C16-C17-S18-C19 -133°; C17-S18-C19-C20 72°,3.4
3,H25-O1-C2-C3 -52°; O1-C2-C3-C4 174°; C2-C3-C4-C5 172°; C16-C17-S18-C19 -136°; C17-S18-C19-C20 26°,3.9
4,H25-O1-C2-C3 -178°; O1-C2-C3-C4 -170°; C2-C3-C4-C5 70°; C16-C17-S18-C19 -144°; C17-S18-C19-C20 39°,9.3

OCC[C@]12CNCCC[C@H]1N[C@H](CO)S2

conformer,shape,ΔE (kJ/mol)
1,H16-O1-C2-C3 -174°; O1-C2-C3-C4 84°; C2-C3-C4-C5 -53°; N11-C12-C13-O14 -57°; C12-C13-O14-H35 -57°,0.0
2,H16-O1-C2-C3 52°; O1-C2-C3-C4 -83°; C2-C3-C4-C5 -65°; N11-C12-C13-O14 59°; C12-C13-O14-H35 -45°,1.4
3,H16-O1-C2-C3 79°; O1-C2-C3-C4 -78°; C2-C3-C4-C5 -85°; N11-C12-C13-O14 -62°; C12-C13-O14-H35 -77°; hydrogen bond O14-H···O1 2.04 Å,3.4
4,H16-O1-C2-C3 -68°; O1-C2-C3-C4 -167°; C2-C3-C4-C5 -167°; N11-C12-C13-O14 -55°; C12-C13-O14-H35 -54°; hydrogen bond N11-H···O14 2.30 Å,6.5
5,H16-O1-C2-C3 -180°; O1-C2-C3-C4 -79°; C2-C3-C4-C5 180°; N11-C12-C13-O14 61°; C12-C13-O14-H35 -48°,7.3

OCC[C@]12CNCCC[C@H]1N[C@@H](CO)S2

conformer,shape,ΔE (kJ/mol)
1,H16-O1-C2-C3 -22°; O1-C2-C3-C4 86°; C2-C3-C4-C5 -49°; N11-C12-C13-O14 -65°; C12-C13-O14-H35 45°; hydrogen bond O1-H···N6 1.90 Å,0.0
2,H16-O1-C2-C3 65°; O1-C2-C3-C4 -175°; C2-C3-C4-C5 -52°; N11-C12-C13-O14 -65°; C12-C13-O14-H35 45°,8.6
3,H16-O1-C2-C3 43°; O1-C2-C3-C4 -81°; C2-C3-C4-C5 -56°; N11-C12-C13-O14 179°; C12-C13-O14-H35 -69°,12.2
4,H16-O1-C2-C3 46°; O1-C2-C3-C4 -81°; C2-C3-C4-C5 -57°; N11-C12-C13-O14 54°; C12-C13-O14-H35 -173°,12.7
5,H16-O1-C2-C3 -179°; O1-C2-C3-C4 -174°; C2-C3-C4-C5 -53°; N11-C12-C13-O14 177°; C12-C13-O14-H35 66°,19.2